Bonds broken and formed (calculated, isolated molecules, 298.15 K, bond dissociation enthalpies in kcal/mol, ±0.5 kcal/mol)

CCN (ethylamine) + BrBr (bromine) -> NCCBr + Br (hydrogen bromide): ΔH -11.8 kcal/mol
  broken: C-H in CCN (ethylamine) 101.7, Br-Br in BrBr (bromine) 46.0
  formed: C-Br in NCCBr 72.3, H-Br in Br (hydrogen bromide) 87.2

COC(=O)C=C(C)S + N (ammonia) -> COC(N)=O + C=C(C)S: ΔH 1.0 kcal/mol
  broken: C-C in COC(=O)C=C(C)S 109.4, N-H in N (ammonia) 107.2
  formed: C-N in COC(N)=O 104.2, C-H in C=C(C)S 111.4

[SiH3]C1=CCCC1 + CCl (chloromethane) -> C (methane) + [SiH3]C1=CCCC1Cl: ΔH -7.4 kcal/mol
  broken: H-C in [SiH3]C1=CCCC1 85.5, C-Cl in CCl (chloromethane) 83.6
  formed: H-C in C (methane) 104.7, C-Cl in [SiH3]C1=CCCC1Cl 71.8